Enthalpies of isomers of C12H17N5O5S, computed (gas phase, 298.15 K, ±1.4 kJ/mol)

| isomer | relative enthalpy (kJ/mol) |
| --- | --- |
| COCC(=O)[C@@]1(O)C[C@H](CO)[C@@H](C#N)[C@@H](CNc2nnon2)S1 | 18.3 |
| COCC(=O)[C@@]1(O)C[C@@H](CO)[C@H](C#N)[C@H](CNc2nnon2)S1 | 5.4 |
| COCC(=O)[C@@]1(O)C[C@@H](CO)[C@H](C#N)[C@@H](CNc2nnon2)S1 | 0.0 |
| COCC(=O)[C@@]1(O)C[C@@H](CO)[C@@H](C#N)[C@H](CNc2nnon2)S1 | 0.8 |